Computed proton affinities (gas phase, 298.15 K, ±3 kJ/mol):

CSCc1ccc(N)cc1:

ion formed,atom,proton affinity (kJ/mol)
CSCc1ccc([NH3+])cc1,N,882.4
C[SH+]Cc1ccc(N)cc1,S,875.6

COCCC(=O)OC(=O)COC(F)(F)F:

ion formed,atom,proton affinity (kJ/mol)
C[OH+]CCC(=O)OC(=O)COC(F)(F)F,O,847.2
COCCC(=[OH+])OC(=O)COC(F)(F)F,O,841.3
COCCC(=O)OC(=[OH+])COC(F)(F)F,O,812.4

COc1cccc2cc(OC(C)=O)[nH]c12:

ion formed,atom,proton affinity (kJ/mol)
COc1cccc2cc(OC(C)=[OH+])[nH]c12,O,832.5
C[OH+]c1cccc2cc(OC(C)=O)[nH]c12,O,797.7